Reaction enthalpies from bond strengths, computed (gas phase, 298.15 K, bond dissociation enthalpies in kcal/mol, machine-learned potential, ±0.5 kcal/mol):

O=[N+]([O-])c1ccc(Br)cc1 + BrBr -> O=[N+]([O-])c1ccc(Br)cc1Br + Br; broken C-H in O=[N+]([O-])c1ccc(Br)cc1 115.7, Br-Br in BrBr 46.0; formed C-Br in O=[N+]([O-])c1ccc(Br)cc1Br 77.4, H-Br in Br 87.2; ΔH 161.7 - 164.6 = -2.9 kcal/mol